**Bonds broken and formed (computed, gas phase, 298.15 K, bond dissociation enthalpies in kJ/mol, machine-learned potential, ±3 kJ/mol)**

CC(=O)OCCc1cccc(CO)c1 + chloromethane (CCl) -> methyl acetate (COC(C)=O) + OCc1cccc(CCCl)c1: ΔH 3.9 kJ/mol
  broken: O-C in CC(=O)OCCc1cccc(CO)c1 376.0, C-Cl in chloromethane (CCl) 349.7
  formed: O-C in methyl acetate (COC(C)=O) 364.8, C-Cl in OCc1cccc(CCCl)c1 357.0